Bond dissociation enthalpies, computed (isolated molecules, 298.15 K, ±0.5 kcal/mol):

**CS(=O)(=O)CC(N)CF**

bond: radicals formed | bond dissociation enthalpy (kcal/mol)
C-F: [CH2]C(N)CS(C)(=O)=O + [F] | 113.4
C-H: [CH2]S(=O)(=O)CC(N)CF + [H] | 103.9
N-H: CS(=O)(=O)CC([NH])CF + [H] | 101.2
C-H: CS(=O)(=O)[CH]C(N)CF + [H] | 100.2
C-H: CS(=O)(=O)CC(N)[CH]F + [H] | 100.0
C-H: CS(=O)(=O)C[C](N)CF + [H] | 89.5
C-N: CS(=O)(=O)C[CH]CF + [NH2] | 85.8
C-C: [CH2]S(C)(=O)=O + N[CH]CF | 84.4
C-C: CS(=O)(=O)C[CH]N + [CH2]F | 80.8
C-S: C[S](=O)=O + [CH2]C(N)CF | 71.7
C-S: [CH3] + NC(CF)C[S](=O)=O | 71.7

**CS(=O)(=O)CC(N)CS(C)(=O)=O**

C-H: [CH2]S(=O)(=O)CC(N)CS(C)(=O)=O + [H] | 104.1
C-H: CS(=O)(=O)[CH]C(N)CS(C)(=O)=O + [H] | 101.6
N-H: CS(=O)(=O)CC([NH])CS(C)(=O)=O + [H] | 101.1
C-H: CS(=O)(=O)C[C](N)CS(C)(=O)=O + [H] | 84.9
C-N: CS(=O)(=O)C[CH]CS(C)(=O)=O + [NH2] | 84.5
C-C: [CH2]S(C)(=O)=O + CS(=O)(=O)C[CH]N | 82.6
C-S: C[S](=O)=O + [CH2]C(N)CS(C)(=O)=O | 73.6
C-S: [CH3] + CS(=O)(=O)CC(N)C[S](=O)=O | 72.7

**CS(=O)(=O)CC(N)Cc1ccccc1**

C-H: CS(=O)(=O)CC(N)Cc1cc[c]cc1 + [H] | 113.0
C-H: CS(=O)(=O)CC(N)Cc1c[c]ccc1 + [H] | 112.7
C-H: CS(=O)(=O)CC(N)Cc1[c]cccc1 + [H] | 112.6
C-C: [CH2]C(N)CS(C)(=O)=O + [c]1ccccc1 | 105.0
C-H: [CH2]S(=O)(=O)CC(N)Cc1ccccc1 + [H] | 104.3
N-H: CS(=O)(=O)CC([NH])Cc1ccccc1 + [H] | 101.6
C-H: CS(=O)(=O)[CH]C(N)Cc1ccccc1 + [H] | 101.0
C-H: CS(=O)(=O)CC(N)[CH]c1ccccc1 + [H] | 88.5
C-H: CS(=O)(=O)C[C](N)Cc1ccccc1 + [H] | 88.2
C-C: [CH2]S(C)(=O)=O + N[CH]Cc1ccccc1 | 87.1
C-N: CS(=O)(=O)C[CH]Cc1ccccc1 + [NH2] | 85.1
C-S: C[S](=O)=O + [CH2]C(N)Cc1ccccc1 | 73.6
C-S: [CH3] + NC(Cc1ccccc1)C[S](=O)=O | 71.7
C-C: CS(=O)(=O)C[CH]N + [CH2]c1ccccc1 | 68.2

**CSCC(N)CC(=O)O**

O-H: CSCC(N)CC([O])=O + [H] | 110.4
C-O: CSCC(N)C[C]=O + [OH] | 109.9
N-H: CSCC([NH])CC(=O)O + [H] | 103.1
C-H: CSCC(N)[CH]C(=O)O + [H] | 96.0
C-C: [CH2]C(N)CSC + O=[C]O | 94.4
C-H: [CH2]SCC(N)CC(=O)O + [H] | 93.9
C-H: CS[CH]C(N)CC(=O)O + [H] | 93.9
C-H: CSC[C](N)CC(=O)O + [H] | 90.3
C-N: CSC[CH]CC(=O)O + [NH2] | 86.9
C-C: CSC[CH]N + [CH2]C(=O)O | 79.0
C-C: [CH2]SC + N[CH]CC(=O)O | 76.2
C-S: C[S] + [CH2]C(N)CC(=O)O | 74.5
C-S: [CH3] + NC(C[S])CC(=O)O | 74.1